**Calculated acidities of O=Cc1cccc(C(=O)CC(=O)O)c1 (isolated molecules, 298.15 K, from a machine-learned potential, ±2 kJ/mol)**

ion formed                     atom  deprotonation enthalpy (kJ/mol)
O=Cc1cccc(C(=O)[CH-]C(=O)O)c1  C     1341.8
O=Cc1cccc(C(=O)CC(=O)[O-])c1   O     1378.0